Conformers, calculated (gas phase, atoms numbered as in the SMILES, hydrogens last, from a machine-learned potential, ±0.004 eV)

C#C/C=C(/C)C(=O)OC:

conformer  shape                               ΔE (eV)
1          C3-C4-C6-O7 177°; C4-C6-O8-C9 179°  0.000
2          C3-C4-C6-O7 0°; C4-C6-O8-C9 179°    0.013
3          C3-C4-C6-O7 105°; C4-C6-O8-C9 -1°   0.311

C#C/C=C(\C)[C@@H]1CO1:

conformer  shape             ΔE (eV)
1          C3-C4-C6-C7 70°   0.000
2          C3-C4-C6-C7 -43°  0.074

C#CC/C(C)=C\CCl:

conformer  shape                                ΔE (eV)
1          C2-C3-C4-C5 70°; C4-C6-C7-Cl8 -101°  0.000
2          C2-C3-C4-C5 61°; C4-C6-C7-Cl8 110°   0.026

C#CC/C(C)=C/CN:

conformer  shape                                                   ΔE (eV)
1          C2-C3-C4-C5 -180°; C4-C6-C7-N8 116°; C6-C7-N8-H18 60°   0.000
2          C2-C3-C4-C5 61°; C4-C6-C7-N8 -113°; C6-C7-N8-H18 55°    0.003
3          C2-C3-C4-C5 -61°; C4-C6-C7-N8 122°; C6-C7-N8-H18 -64°   0.005
4          C2-C3-C4-C5 61°; C4-C6-C7-N8 124°; C6-C7-N8-H18 -66°    0.006
5          C2-C3-C4-C5 -180°; C4-C6-C7-N8 123°; C6-C7-N8-H18 -64°  0.014

C#CC/C(C)=C\CN:

conformer  shape                                                   ΔE (eV)
1          C2-C3-C4-C5 67°; C4-C6-C7-N8 116°; C6-C7-N8-H18 -64°    0.000
2          C2-C3-C4-C5 78°; C4-C6-C7-N8 105°; C6-C7-N8-H18 61°     0.001
3          C2-C3-C4-C5 71°; C4-C6-C7-N8 -125°; C6-C7-N8-H18 -177°  0.002
4          C2-C3-C4-C5 -68°; C4-C6-C7-N8 117°; C6-C7-N8-H18 62°    0.004
5          C2-C3-C4-C5 66°; C4-C6-C7-N8 -71°; C6-C7-N8-H18 -54°    0.013

C#CC/C(C)=C/N:

conformer  shape                                 ΔE (eV)
1          C2-C3-C4-C5 -178°; C4-C6-N7-H15 155°  0.000
2          C2-C3-C4-C5 62°; C4-C6-N7-H15 23°     0.005